Bond strengths (computed, isolated molecules, 298.15 K, some bonds left out, machine-learned potential, ±0.6 kcal/mol)

Oc1ccc2c(C3CC3)c[nH]c2c1:

bond: radicals formed, bond dissociation enthalpy (kcal/mol)
- C-C: Oc1ccc2[c]c[nH]c2c1 + [CH]1CC1, 119.4
- C-H: Oc1ccc2c(C3CC3)[c][nH]c2c1 + [H], 119.3
- C-H: Oc1[c]c2[nH]cc(C3CC3)c2cc1 + [H], 114.5
- C-H: Oc1[c]cc2c(C3CC3)c[nH]c2c1 + [H], 113.5
- C-H: Oc1c[c]c2c(C3CC3)c[nH]c2c1 + [H], 112.7
- C-O: [OH] + [c]1ccc2c(C3CC3)c[nH]c2c1, 110.8
- C-H: Oc1ccc2c(C3[CH]C3)c[nH]c2c1 + [H], 108.6
- C-H: Oc1ccc2c([C]3CC3)c[nH]c2c1 + [H], 97.0
- N-H: Oc1ccc2c(c1)[N]C=C2C1CC1 + [H], 86.5
- O-H: [O]c1ccc2c(C3CC3)c[nH]c2c1 + [H], 82.3

c1ccc(-c2cc3ccc(C4CC4)cc3o2)cc1:

- C-C: [c]1ccccc1 + [c]1cc2ccc(C3CC3)cc2o1, 127.9
- C-H: [c]1c(-c2ccccc2)oc2cc(C3CC3)ccc12 + [H], 119.7
- C-H: [c]1c(C2CC2)ccc2cc(-c3ccccc3)oc12 + [H], 114.6
- C-H: [c]1cc(C2CC2)cc2oc(-c3ccccc3)cc12 + [H], 113.3
- C-H: [c]1ccc(-c2cc3ccc(C4CC4)cc3o2)cc1 + [H], 113.0
- C-C: [c]1ccc2cc(-c3ccccc3)oc2c1 + [CH]1CC1, 112.8
- C-H: [c]1ccccc1-c1cc2ccc(C3CC3)cc2o1 + [H], 112.7
- C-H: [c]1cccc(-c2cc3ccc(C4CC4)cc3o2)c1 + [H], 112.7
- C-H: [c]1cc2cc(-c3ccccc3)oc2cc1C1CC1 + [H], 112.5
- C-H: [CH]1CC1c1ccc2cc(-c3ccccc3)oc2c1 + [H], 108.0
- C-H: c1ccc(-c2cc3ccc([C]4CC4)cc3o2)cc1 + [H], 96.2

C=CC(O)=CC(=O)Cc1ccncc1:

- C-H: C=CC(O)=[C]C(=O)Cc1ccncc1 + [H], 116.7
- C-H: C=CC(O)=CC(=O)Cc1[c]cncc1 + [H], 113.1
- C-H: [CH]=CC(O)=CC(=O)Cc1ccncc1 + [H], 112.7
- C-O: C=C[C]=CC(=O)Cc1ccncc1 + [OH], 110.6
- C-C: [CH]=C(O)C=C + O=[C]Cc1ccncc1, 110.3
- C-H: C=CC(O)=CC(=O)Cc1c[c]ncc1 + [H], 107.2
- C-H: C=[C]C(O)=CC(=O)Cc1ccncc1 + [H], 106.5
- O-H: C=CC([O])=CC(=O)Cc1ccncc1 + [H], 96.4
- C-C: [CH2]C(=O)C=C(O)C=C + [c]1ccncc1, 95.9
- C-H: C=CC(O)=CC(=O)[CH]c1ccncc1 + [H], 84.3
- C-C: C=CC(O)=C[C]=O + [CH2]c1ccncc1, 76.5

CC(=N)F:

- C-F: C[C]=N + [F], 121.0
- N-H: CC(=[N])F + [H], 101.2
- C-C: [CH3] + N=[C]F, 99.1
- C-H: [CH2]C(=N)F + [H], 95.5

CN(C)CC(=O)OCC=O:

- C-O: CN(C)C[C]=O + [O]CC=O, 98.0
- C-H: [CH2]N(C)CC(=O)OCC=O + [H], 92.6
- C-H: CN(C)CC(=O)O[CH]C=O + [H], 90.1
- C-H: CN(C)CC(=O)OC[C]=O + [H], 89.6
- C-C: [CH2]N(C)C + O=[C]OCC=O, 85.7
- C-C: [CH2]OC(=O)CN(C)C + [CH]=O, 81.1
- C-H: CN(C)[CH]C(=O)OCC=O + [H], 80.3
- C-N: [CH3] + C[N]CC(=O)OCC=O, 80.1
- C-N: C[N]C + [CH2]C(=O)OCC=O, 74.6

C=C(COC=CC(C)=O)c1ccc(C)cc1:

- C-C: C=[C]COC=CC(C)=O + Cc1cc[c]cc1, 115.3
- C-H: C=C(COC=CC(C)=O)c1c[c]c(C)cc1 + [H], 112.6
- C-H: C=C(COC=[C]C(C)=O)c1ccc(C)cc1 + [H], 112.5
- C-H: [CH]=C(COC=CC(C)=O)c1ccc(C)cc1 + [H], 112.1
- C-H: C=C(COC=CC(C)=O)c1[c]cc(C)cc1 + [H], 111.8
- C-H: C=C(CO[C]=CC(C)=O)c1ccc(C)cc1 + [H], 107.7
- C-C: C=C(COC=CC(C)=O)c1cc[c]cc1 + [CH3], 103.6
- C-O: C=C(C[O])c1ccc(C)cc1 + [CH]=CC(C)=O, 102.5
- C-C: [CH]=COCC(=C)c1ccc(C)cc1 + C[C]=O, 99.1
- C-H: [CH2]C(=O)C=COCC(=C)c1ccc(C)cc1 + [H], 96.3
- C-C: C=[C]c1ccc(C)cc1 + [CH2]OC=CC(C)=O, 91.8
- C-H: [CH2]c1ccc(C(=C)COC=CC(C)=O)cc1 + [H], 88.8
- C-H: C=C([CH]OC=CC(C)=O)c1ccc(C)cc1 + [H], 84.0
- C-C: C=C(COC=C[C]=O)c1ccc(C)cc1 + [CH3], 82.9
- C-O: [CH2]C(=C)c1ccc(C)cc1 + CC(=O)C=C[O], 52.3

C=CCC(O)C(O)CC(=O)OC:

- C-H: [CH]=CCC(O)C(O)CC(=O)OC + [H], 111.5
- O-H: C=CCC(O)C([O])CC(=O)OC + [H], 108.8
- O-H: C=CCC([O])C(O)CC(=O)OC + [H], 107.9
- C-H: C=[C]CC(O)C(O)CC(=O)OC + [H], 107.8
- C-O: C=CCC(O)C(O)C[C]=O + C[O], 101.8
- C-C: [CH]=C + [CH2]C(O)C(O)CC(=O)OC, 101.4
- C-H: [CH2]OC(=O)CC(O)C(O)CC=C + [H], 99.7
- C-O: C=CC[CH]C(O)CC(=O)OC + [OH], 98.3
- C-O: C=CCC(O)[CH]CC(=O)OC + [OH], 97.9
- C-H: C=CCC(O)C(O)[CH]C(=O)OC + [H], 96.8
- C-H: C=CC[C](O)C(O)CC(=O)OC + [H], 95.9
- C-C: [CH2]C(O)C(O)CC=C + CO[C]=O, 95.8
- C-H: C=CCC(O)[C](O)CC(=O)OC + [H], 94.0
- C-O: C=CCC(O)C(O)CC([O])=O + [CH3], 89.2
- C-H: C=C[CH]C(O)C(O)CC(=O)OC + [H], 87.1
- C-C: C=CCC(O)[CH]O + [CH2]C(=O)OC, 84.6
- C-C: C=CC[CH]O + COC(=O)C[CH]O, 83.9
- C-C: [CH2]C=C + COC(=O)CC(O)[CH]O, 72.0

c1cnc2conc2c1:

- C-H: [c]1onc2cccnc12 + [H], 119.5
- C-H: [c]1ccnc2conc12 + [H], 113.9
- C-H: [c]1cnc2conc2c1 + [H], 113.5
- C-H: [c]1ccc2nocc2n1 + [H], 107.0